## Bond strengths (calculated, isolated molecules, 298.15 K, some bonds left out, ±0.02 eV)

### CC(CBr)C(C)(C)C

bond,radicals formed,bond dissociation enthalpy (eV)
C-Br,[CH2]C(C)C(C)(C)C + [Br] (bromine atom),3.066
C-C,C[CH]CBr + C[C](C)C (tert-butyl radical),3.434
C-C,[CH3] (methyl radical) + CC(C)(C)[CH]CBr,3.599
C-C,C[C](C)C(C)CBr + [CH3] (methyl radical),3.693
C-C,C[CH]C(C)(C)C + [CH2]Br,3.767
C-H,C[C](CBr)C(C)(C)C + [H] (hydrogen atom),3.974
C-H,CC([CH]Br)C(C)(C)C + [H] (hydrogen atom),4.254
C-H,[CH2]C(CBr)C(C)(C)C + [H] (hydrogen atom),4.392
C-H,[CH2]C(C)(C)C(C)CBr + [H] (hydrogen atom),4.393

### O=C1C=C(Cl)C(=O)O1

bond,radicals formed,bond dissociation enthalpy (eV)
C-Cl,O=C1[C]=CC(=O)O1 + [Cl] (chlorine atom),4.329
C-H,O=C1[C]=C(Cl)C(=O)O1 + [H] (hydrogen atom),5.233

### O=C(O)C=C(O)CCl

bond,radicals formed,bond dissociation enthalpy (eV)
C-Cl,[CH2]C(O)=CC(=O)O + [Cl] (chlorine atom),3.070
C-H,O=C(O)C=C(O)[CH]Cl + [H] (hydrogen atom),3.797
O-H,[O]C(=CC(=O)O)CCl + [H] (hydrogen atom),4.176
C-C,O=C(O)C=[C]O + [CH2]Cl,4.346
C-O,O=[C]C=C(O)CCl + [OH] (hydroxyl radical),4.882
O-H,[O]C(=O)C=C(O)CCl + [H] (hydrogen atom),4.916
C-C,O=[C]O + [CH]=C(O)CCl,5.046
C-H,O=C(O)[C]=C(O)CCl + [H] (hydrogen atom),5.139
C-O,O=C(O)C=[C]CCl + [OH] (hydroxyl radical),5.163

### C#CNC(=O)O

bond,radicals formed,bond dissociation enthalpy (eV)
C-N,C#C[NH] + O=[C]O,3.523
N-H,C#C[N]C(=O)O + [H] (hydrogen atom),4.111
C-O,C#CN[C]=O + [OH] (hydroxyl radical),4.779
O-H,C#CNC([O])=O + [H] (hydrogen atom),4.800
C-H,[C]#CNC(=O)O + [H] (hydrogen atom),5.366
C-N,[C]#C + [NH]C(=O)O,5.420

### CCC(=O)C=CCCO

bond,radicals formed,bond dissociation enthalpy (eV)
C-C,[CH2]C=CC(=O)CC + [CH2]O,3.037
C-C,[CH2]C (ethyl radical) + O=[C]C=CCCO,3.627
C-C,[CH3] (methyl radical) + [CH2]C(=O)C=CCCO,3.654
C-H,CCC(=O)C=C[CH]CO + [H] (hydrogen atom),3.679
C-H,C[CH]C(=O)C=CCCO + [H] (hydrogen atom),3.934
C-H,CCC(=O)C=CC[CH]O + [H] (hydrogen atom),4.007
C-O,[CH2]CC=CC(=O)CC + [OH] (hydroxyl radical),4.131
C-C,CC[C]=O + [CH]=CCCO,4.184
C-H,[CH2]CC(=O)C=CCCO + [H] (hydrogen atom),4.409
C-C,[CH]=CC(=O)CC + [CH2]CO,4.426
O-H,CCC(=O)C=CCC[O] + [H] (hydrogen atom),4.616
C-H,CCC(=O)C=[C]CCO + [H] (hydrogen atom),4.619
C-H,CCC(=O)[C]=CCCO + [H] (hydrogen atom),4.716

### CC(=O)c1cnnnc1

bond,radicals formed,bond dissociation enthalpy (eV)
C-C,[CH3] (methyl radical) + O=[C]c1cnnnc1,3.790
C-C,C[C]=O (acetyl radical) + [c]1cnnnc1,4.067
C-H,[CH2]C(=O)c1cnnnc1 + [H] (hydrogen atom),4.176
C-H,CC(=O)c1[c]nnnc1 + [H] (hydrogen atom),4.616

### CCNS(=O)(=O)CCO

bond,radicals formed,bond dissociation enthalpy (eV)
N-S,CC[NH] + O=[S](=O)CCO,3.253
C-S,CCN[S](=O)=O + [CH2]CO,3.290
C-C,[CH3] (methyl radical) + [CH2]NS(=O)(=O)CCO,3.728
C-N,[CH2]C (ethyl radical) + [NH]S(=O)(=O)CCO,3.842
C-C,[CH2]S(=O)(=O)NCC + [CH2]O,3.938
C-H,CCNS(=O)(=O)C[CH]O + [H] (hydrogen atom),4.092
C-H,C[CH]NS(=O)(=O)CCO + [H] (hydrogen atom),4.102
C-O,[CH2]CS(=O)(=O)NCC + [OH] (hydroxyl radical),4.125
N-H,CC[N]S(=O)(=O)CCO + [H] (hydrogen atom),4.320
C-H,CCNS(=O)(=O)[CH]CO + [H] (hydrogen atom),4.390
C-H,[CH2]CNS(=O)(=O)CCO + [H] (hydrogen atom),4.427
O-H,CCNS(=O)(=O)CC[O] + [H] (hydrogen atom),4.664

### N#CCOC(=O)C(N)O

bond,radicals formed,bond dissociation enthalpy (eV)
C-N,N#CCOC(=O)[CH]O + [NH2] (amino radical),3.258
C-H,N#CCOC(=O)[C](N)O + [H] (hydrogen atom),3.580
C-C,N#CCO[C]=O + N[CH]O,3.884
C-H,N#C[CH]OC(=O)C(N)O + [H] (hydrogen atom),3.954
C-O,N#CC[O] + NC(O)[C]=O,4.379
N-H,N#CCOC(=O)C([NH])O + [H] (hydrogen atom),4.476
O-H,N#CCOC(=O)C(N)[O] + [H] (hydrogen atom),4.725
C-C,[C]#N + [CH2]OC(=O)C(N)O,4.942